# Electron affinities of radicals (calculated, gas phase, 298.15 K, ±0.02 eV)

radical: anion, electron affinity (eV)
COc1cc(S([NH])(=O)=O)ccn1: COc1cc(S([NH-])(=O)=O)ccn1, 3.735
[CH2]C(=O)ONC(=S)Nc1ccc(C)cc1: [CH2-]C(=O)ONC(=S)Nc1ccc(C)cc1, 2.922
CC(=O)O[N]C(=S)Nc1ccc(C)cc1: CC(=O)O[N-]C(=S)Nc1ccc(C)cc1, 3.220
CC(=O)ONC(=S)[N]c1ccc(C)cc1: CC(=O)ONC(=S)[N-]c1ccc(C)cc1, 3.262
[S]CNc1cccc(S)c1: [S-]CNc1cccc(S)c1, 2.590
SC[N]c1cccc(S)c1: SC[N-]c1cccc(S)c1, 2.237
[S]c1cccc(NCS)c1: [S-]c1cccc(NCS)c1, 2.466